# Computed reaction enthalpies from bond strengths (gas phase, 298.15 K, bond dissociation enthalpies in kcal/mol, ±0.5 kcal/mol)

NCC1CCCC(Br)C1 + water, O -> OC1CCCC(Br)C1 + methylamine, CN; broken C-C in NCC1CCCC(Br)C1 81.5, O-H in water, O 118.6; formed C-O in OC1CCCC(Br)C1 95.4, C-H in methylamine, CN 92.7; ΔH 200.1 - 188.1 = 12.0 kcal/mol

NCC1CCCC(C(=O)O)C1 + hydrogen sulfide, S -> NCS + carboxycyclohexane, O=C(O)C1CCCCC1; broken C-C in NCC1CCCC(C(=O)O)C1 81.6, S-H in hydrogen sulfide, S 90.9; formed C-S in NCS 69.1, C-H in carboxycyclohexane, O=C(O)C1CCCCC1 99.1; ΔH 172.5 - 168.2 = 4.3 kcal/mol